# Conformers of CP(C)[C@H]1CCc2cc[nH]c21, calculated (isolated molecules, atoms numbered as in the SMILES, hydrogens last, from a machine-learned potential, ±0.1 kcal/mol)

conformer: shape, relative energy (kcal/mol)
1: C1-P2-C4-C5 -170°, 0.00
2: C1-P2-C4-C5 -44°, 0.07
3: C1-P2-C4-C5 82°, 0.57
4: C1-P2-C4-C5 71°, 1.13